## Bond dissociation enthalpy by substituent (computed, isolated molecules, 298.15 K, from a machine-learned potential, ±2 kJ/mol)

| substituent | molecule | product | bond dissociation enthalpy (kJ/mol) |
| --- | --- | --- | --- |
| ethyl | CCCNC(=O)C(N)C(F)(F)F | CCCNC(=O)C([NH])C(F)(F)F + [H] | 429.1 |
| trimethylsilyl | C[Si](C)(C)CNC(=O)C(N)C(F)(F)F | C[Si](C)(C)CNC(=O)C([NH])C(F)(F)F + [H] | 429.4 |
| methoxy | COCNC(=O)C(N)C(F)(F)F | COCNC(=O)C([NH])C(F)(F)F + [H] | 430.5 |
| carbamoyl | NC(=O)CNC(=O)C(N)C(F)(F)F | [NH]C(C(=O)NCC(N)=O)C(F)(F)F + [H] | 431.6 |
| methylsulfonyl | CS(=O)(=O)CNC(=O)C(N)C(F)(F)F | CS(=O)(=O)CNC(=O)C([NH])C(F)(F)F + [H] | 437.2 |